Tautomers, calculated (isolated molecules, 298.15 K, ±0.02 eV):

tautomer A: tautomer B | ΔH (A to B) (eV) | ΔG (A to B) (eV)
- COC(=O)N1CCC(CN)C=C1O: COC(=O)N1CCC(CN)CC1=O | -0.467 | -0.509
- COC(=O)N1CCC(Cc2ccccc2)C=C1O: COC(=O)N1CCC(Cc2ccccc2)CC1=O | -0.479 | -0.506
- COC(=O)N1CCC(Cl)C=C1O: COC(=O)N1CCC(Cl)CC1=O | -0.377 | -0.402
- COC(=O)N1CCC(F)C=C1O: COC(=O)N1CCC(F)CC1=O | -0.392 | -0.423
- COC(=O)N1CCC(N)C=C1O: COC(=O)N1CCC(N)CC1=O | -0.465 | -0.487
- COC(=O)N1CCC(S)C=C1O: COC(=O)N1CCC(S)CC1=O | -0.423 | -0.452